Conformers (calculated, isolated molecules, atoms numbered as in the SMILES, hydrogens last, ±0.1 kcal/mol):

Oc1cnc(NC(F)F)cc1Oc1cccnc1

{"conformer": "1", "shape": "H19-O1-C2-C3 -179°; N4-C5-N6-C7 154°; C5-N6-C7-F8 71°; C10-C11-O12-C13 22°; C11-O12-C13-C14 52°", "energy_above_the_lowest_kcal_per_mol": 0.00}
{"conformer": "2", "shape": "H19-O1-C2-C3 -180°; N4-C5-N6-C7 20°; C5-N6-C7-F8 80°; C10-C11-O12-C13 11°; C11-O12-C13-C14 73°", "energy_above_the_lowest_kcal_per_mol": 0.14}
{"conformer": "3", "shape": "H19-O1-C2-C3 -179°; N4-C5-N6-C7 18°; C5-N6-C7-F8 79°; C10-C11-O12-C13 7°; C11-O12-C13-C14 -106°", "energy_above_the_lowest_kcal_per_mol": 0.17}
{"conformer": "4", "shape": "H19-O1-C2-C3 180°; N4-C5-N6-C7 -19°; C5-N6-C7-F8 165°; C10-C11-O12-C13 18°; C11-O12-C13-C14 65°", "energy_above_the_lowest_kcal_per_mol": 0.17}

Oc1cnc2c(n1)CCC[C@@H](S[C@@H]1COCN1)C2

{"conformer": "1", "shape": "H19-O1-C2-C3 180°; C10-C11-S12-C13 -159°; C11-S12-C13-C14 -169°", "energy_above_the_lowest_kcal_per_mol": 0.00}
{"conformer": "2", "shape": "H19-O1-C2-C3 180°; C10-C11-S12-C13 -93°; C11-S12-C13-C14 -179°", "energy_above_the_lowest_kcal_per_mol": 0.94}
{"conformer": "3", "shape": "H19-O1-C2-C3 180°; C10-C11-S12-C13 -85°; C11-S12-C13-C14 -175°", "energy_above_the_lowest_kcal_per_mol": 0.94}
{"conformer": "4", "shape": "H19-O1-C2-C3 -180°; C10-C11-S12-C13 46°; C11-S12-C13-C14 176°", "energy_above_the_lowest_kcal_per_mol": 1.33}
{"conformer": "5", "shape": "H19-O1-C2-C3 180°; C10-C11-S12-C13 -173°; C11-S12-C13-C14 -176°", "energy_above_the_lowest_kcal_per_mol": 2.98}

Oc1cncc(C(F)F)c1OC(F)(F)F

{"conformer": "1", "shape": "H16-O1-C2-C3 179°; C5-C6-C7-F8 -13°; C6-C10-O11-C12 -96°; C10-O11-C12-F13 -65°", "energy_above_the_lowest_kcal_per_mol": 0.00}
{"conformer": "2", "shape": "H16-O1-C2-C3 -177°; C5-C6-C7-F8 -6°; C6-C10-O11-C12 106°; C10-O11-C12-F13 -154°", "energy_above_the_lowest_kcal_per_mol": 0.29}
{"conformer": "3", "shape": "H16-O1-C2-C3 2°; C5-C6-C7-F8 12°; C6-C10-O11-C12 -120°; C10-O11-C12-F13 14°", "energy_above_the_lowest_kcal_per_mol": 2.07}

Oc1cncc([C@@H](OC(F)(F)F)c2cccnn2)c1

{"conformer": "1", "shape": "H20-O1-C2-C3 -179°; C5-C6-C7-O8 -8°; C6-C7-O8-C9 -148°; C7-O8-C9-F10 -58°; C6-C7-C13-C14 -89°", "energy_above_the_lowest_kcal_per_mol": 0.00}
{"conformer": "2", "shape": "H20-O1-C2-C3 0°; C5-C6-C7-O8 -12°; C6-C7-O8-C9 -149°; C7-O8-C9-F10 62°; C6-C7-C13-C14 -86°", "energy_above_the_lowest_kcal_per_mol": 0.20}
{"conformer": "3", "shape": "H20-O1-C2-C3 0°; C5-C6-C7-O8 170°; C6-C7-O8-C9 -150°; C7-O8-C9-F10 64°; C6-C7-C13-C14 -79°", "energy_above_the_lowest_kcal_per_mol": 0.29}
{"conformer": "4", "shape": "H20-O1-C2-C3 0°; C5-C6-C7-O8 157°; C6-C7-O8-C9 -149°; C7-O8-C9-F10 -58°; C6-C7-C13-C14 -87°", "energy_above_the_lowest_kcal_per_mol": 0.41}
{"conformer": "5", "shape": "H20-O1-C2-C3 -179°; C5-C6-C7-O8 173°; C6-C7-O8-C9 -149°; C7-O8-C9-F10 62°; C6-C7-C13-C14 -82°", "energy_above_the_lowest_kcal_per_mol": 0.74}

Oc1cnccc1/C=C/c1[nH]cnc1C#Cc1csnn1

{"conformer": "1", "shape": "H22-O1-C2-C3 0°; C6-C7-C8-C9 179°; C8-C9-C10-N11 179°", "energy_above_the_lowest_kcal_per_mol": 0.00}
{"conformer": "2", "shape": "H22-O1-C2-C3 1°; C6-C7-C8-C9 3°; C8-C9-C10-N11 0°", "energy_above_the_lowest_kcal_per_mol": 0.56}
{"conformer": "3", "shape": "H22-O1-C2-C3 0°; C6-C7-C8-C9 6°; C8-C9-C10-N11 1°", "energy_above_the_lowest_kcal_per_mol": 0.56}
{"conformer": "4", "shape": "H22-O1-C2-C3 -8°; C6-C7-C8-C9 -12°; C8-C9-C10-N11 179°", "energy_above_the_lowest_kcal_per_mol": 1.71}

Oc1cnccc1/C=C\c1[nH]cnc1C#Cc1csnn1

{"conformer": "1", "shape": "H22-O1-C2-C3 -42°; C6-C7-C8-C9 52°; C8-C9-C10-N11 -140°; hydrogen bond O1-H···N21 1.96 Å", "energy_above_the_lowest_kcal_per_mol": 0.00}
{"conformer": "2", "shape": "H22-O1-C2-C3 -178°; C6-C7-C8-C9 -120°; C8-C9-C10-N11 6°", "energy_above_the_lowest_kcal_per_mol": 1.54}